Calculated isomers (gas phase, 298.15 K)

**C7H12O2 (±0.8 kJ/mol)**

isomer                     ΔH relative to the lowest isomer listed (kJ/mol)
C=C[C@@H](O)C[C@H](O)C=C   0.0
C=C[C@@H](O)C[C@@H](O)C=C  1.7

**C13H15N5O2S (±4 kJ/mol)**

isomer                                        ΔH relative to the lowest isomer listed (kJ/mol)
CC(=O)c1cc(NN)c(NO)c(CSc2ccncc2)n1            360.9
NCC1(/C(=C\c2cc3ccsc3nc2N)[N+](=O)[O-])CNC1   482.2
O=C(C[C@@]12CCCC[C@@H]1SCc1cn[nH]c12)c1nnon1  391.9
CC(=O)Nc1cscc1[C@@H](N)Nc1ccc(C(N)=O)cn1      0.0
CN(C)/C(=N/c1cnccn1)c1cccc(S(N)(=O)=O)c1      198.1

**C16H28N2O2 (±1.3 kJ/mol)**

isomer                                         ΔH relative to the lowest isomer listed (kJ/mol)
NN[C@@H]1CCC[C@]2(C(=O)OC3CCCCC3)CCC[C@@H]12   13.6
NN[C@@H]1CCC[C@@]2(C(=O)OC3CCCCC3)CCC[C@H]12   0.0
NN[C@@H]1CCC[C@@]2(C(=O)OC3CCCCC3)CCC[C@@H]12  2.9

**C17H25N (±1.2 kJ/mol)**

isomer                                     ΔH relative to the lowest isomer listed (kJ/mol)
c1ccc(CN[C@@H]2CC[C@@H]3CCCC[C@H]3C2)cc1   2.2
c1ccc(CN[C@@H]2CC[C@@H]3CCCC[C@@H]3C2)cc1  11.1
c1ccc(CN[C@@H]2CC[C@H]3CCCC[C@@H]3C2)cc1   0.0
c1ccc(CN[C@@H]2CC[C@H]3CCCC[C@H]3C2)cc1    10.8

**C11H19ClN2O (±1 kJ/mol)**

isomer                                 ΔH relative to the lowest isomer listed (kJ/mol)
NC(=O)CN[C@@]12CCCC[C@@H]1CC[C@H]2Cl   0.0
NC(=O)CN[C@@]12CCCC[C@H]1CC[C@H]2Cl    13.8
NC(=O)CN[C@@]12CCCC[C@H]1CC[C@@H]2Cl   8.5
NC(=O)CN[C@@]12CCCC[C@@H]1CC[C@@H]2Cl  16.9

**C16H24N2S (±1.2 kJ/mol)**

isomer                                           ΔH relative to the lowest isomer listed (kJ/mol)
C#C[C@@H]1CC[C@H](C(C)(C)C)[C@H](CCc2cnsn2)C1    1.4
C#C[C@@H]1CC[C@@H](C(C)(C)C)[C@H](CCc2cnsn2)C1   4.3
C#C[C@@H]1CC[C@H](C(C)(C)C)[C@@H](CCc2cnsn2)C1   6.8
C#C[C@@H]1CC[C@@H](C(C)(C)C)[C@@H](CCc2cnsn2)C1  0.0

**C13H14O4 (±1.1 kJ/mol)**

isomer                                   ΔH relative to the lowest isomer listed (kJ/mol)
COc1ccc([C@@H]2COC(=O)[C@H]2C(C)=O)cc1   0.0
COc1ccc([C@@H]2COC(=O)[C@@H]2C(C)=O)cc1  8.3

**C13H22O (±1 kJ/mol)**

isomer                              ΔH relative to the lowest isomer listed (kJ/mol)
C1CC[C@@H]2OC[C@H]3CCCC[C@]32CC1    0.0
C1CC[C@@H]2OC[C@H]3CCCC[C@@]32CC1   58.2
C1CC[C@@H]2OC[C@@H]3CCCC[C@]32CC1   20.0
C1CC[C@@H]2OC[C@@H]3CCCC[C@@]32CC1  5.8